Computed conformers (gas phase, atoms numbered as in the SMILES, hydrogens last, machine-learned potential, ±0.4 kJ/mol)

**O=C(O)Nc1cc(C(F)F)nnc1Oc1ccccc1CCO**

conformer,shape,energy above the lowest (kJ/mol)
1,O1-C2-O3-H24 0°; O1-C2-N4-C5 0°; C2-N4-C5-C6 2°; C6-C7-C8-F9 59°; N12-C13-O14-C15 1°; hydrogen bond N4-H···O23 1.99 Å,0.0
2,O1-C2-O3-H24 0°; O1-C2-N4-C5 0°; C2-N4-C5-C6 0°; C6-C7-C8-F9 59°; N12-C13-O14-C15 -1°,9.4
3,O1-C2-O3-H24 0°; O1-C2-N4-C5 1°; C2-N4-C5-C6 1°; C6-C7-C8-F9 55°; N12-C13-O14-C15 -1°,10.1
4,O1-C2-O3-H24 0°; O1-C2-N4-C5 0°; C2-N4-C5-C6 -1°; C6-C7-C8-F9 -59°; N12-C13-O14-C15 5°,10.2
5,O1-C2-O3-H24 0°; O1-C2-N4-C5 0°; C2-N4-C5-C6 0°; C6-C7-C8-F9 -55°; N12-C13-O14-C15 4°,12.7

**O=C(O)Nc1cc(NO)nc(/C=C/c2cccnc2)n1**

conformer,shape,energy above the lowest (kJ/mol)
1,O1-C2-O3-H21 180°; O1-C2-N4-C5 -179°; C2-N4-C5-C6 178°; C6-C7-N8-O9 -25°; C7-N8-O9-H25 123°; hydrogen bond O3-H···N20 1.70 Å,0.0
2,O1-C2-O3-H21 0°; O1-C2-N4-C5 -1°; C2-N4-C5-C6 3°; C6-C7-N8-O9 28°; C7-N8-O9-H25 -120°,1.2
3,O1-C2-O3-H21 0°; O1-C2-N4-C5 1°; C2-N4-C5-C6 -3°; C6-C7-N8-O9 -28°; C7-N8-O9-H25 119°,1.6
4,O1-C2-O3-H21 -180°; O1-C2-N4-C5 179°; C2-N4-C5-C6 -179°; C6-C7-N8-O9 25°; C7-N8-O9-H25 -123°; hydrogen bond O3-H···N20 1.68 Å,1.7
5,O1-C2-O3-H21 180°; O1-C2-N4-C5 -180°; C2-N4-C5-C6 -180°; C6-C7-N8-O9 -25°; C7-N8-O9-H25 123°; hydrogen bond O3-H···N20 1.70 Å,2.7

**O=C(O)Nc1cc(NO)nc(/C=C\c2cccnc2)n1**

conformer,shape,energy above the lowest (kJ/mol)
1,O1-C2-O3-H21 180°; O1-C2-N4-C5 180°; C2-N4-C5-C6 -180°; C6-C7-N8-O9 -24°; C7-N8-O9-H25 124°; hydrogen bond O3-H···N20 1.70 Å,0.0
2,O1-C2-O3-H21 0°; O1-C2-N4-C5 1°; C2-N4-C5-C6 -1°; C6-C7-N8-O9 -28°; C7-N8-O9-H25 120°,1.3
3,O1-C2-O3-H21 0°; O1-C2-N4-C5 1°; C2-N4-C5-C6 -4°; C6-C7-N8-O9 -26°; C7-N8-O9-H25 120°,1.4
4,O1-C2-O3-H21 0°; O1-C2-N4-C5 0°; C2-N4-C5-C6 2°; C6-C7-N8-O9 28°; C7-N8-O9-H25 -119°,2.1
5,O1-C2-O3-H21 -180°; O1-C2-N4-C5 180°; C2-N4-C5-C6 -180°; C6-C7-N8-O9 25°; C7-N8-O9-H25 -124°; hydrogen bond O3-H···N20 1.70 Å,2.1

**O=C(O)OB(O)[C@@H]1CCCCO1**

conformer,shape,energy above the lowest (kJ/mol)
1,O1-C2-O3-H13 -1°; O1-C2-O4-B5 -10°; C2-O4-B5-O6 166°; O4-B5-O6-H14 179°; O4-B5-C7-C8 -60°; B5 on C7 equatorial; hydrogen bond O6-H···O12 2.04 Å,0.0
2,O1-C2-O3-H13 0°; O1-C2-O4-B5 0°; C2-O4-B5-O6 0°; O4-B5-O6-H14 0°; O4-B5-C7-C8 120°; B5 on C7 equatorial; hydrogen bond O6-H···O1 1.87 Å,3.8
3,O1-C2-O3-H13 0°; O1-C2-O4-B5 0°; C2-O4-B5-O6 0°; O4-B5-O6-H14 0°; O4-B5-C7-C8 -62°; B5 on C7 equatorial; hydrogen bond O6-H···O1 1.89 Å,4.6
4,O1-C2-O3-H13 -179°; O1-C2-O4-B5 -180°; C2-O4-B5-O6 -1°; O4-B5-O6-H14 179°; O4-B5-C7-C8 -57°; B5 on C7 equatorial; hydrogen bond O3-H···O6 1.77 Å; hydrogen bond O6-H···O12 2.05 Å,7.0